Enthalpies of isomers (calculated, gas phase, 298.15 K)

C9H18O (±0.5 kcal/mol)

isomer: enthalpy above the lowest of these (kcal/mol)
CC(=O)CCCC(C)(C)C: 0.0
CCCC(=O)CC(C)(C)C: 0.3
CC(=O)C(C)(C)CC(C)C: 1.2
C[C@H](C=O)CCC(C)(C)C: 6.3
C=CC[C@H](O)CC(C)(C)C: 16.8

C5H11N3O (±0.19 kcal/mol)

NCC/N=C/CC(N)=O: 0.0
NCC/N=C\CC(N)=O: 2.5

C8H9NO2 (±0.2 kcal/mol)

CC(=O)/C=C\[C@H](C=O)CC#N: 0.0
CC(=O)/C=C/[C@H](C=O)CC#N: 0.8